# Reaction enthalpies from bond strengths, computed (isolated molecules, 298.15 K, bond dissociation enthalpies in kJ/mol, ±1.8 kJ/mol)

CSC(C)OO + Br (hydrogen bromide) → CSC(C)Br + OO (hydrogen peroxide); broken C-O in CSC(C)OO 278.9, Br-H in Br (hydrogen bromide) 364.7; formed C-Br in CSC(C)Br 269.1, O-H in OO (hydrogen peroxide) 363.8; ΔH 643.6 - 632.9 = 10.7 kJ/mol